Calculated positions (Å), relaxed molecules. Atoms in no particular order

F1: at (-2.556, 2.036, -0.655)
F2: at (-3.260, 1.242, 1.220)
H3: at (1.872, -2.217, 0.406)
F4: at (-1.379, 2.289, 1.128)
H5: at (0.366, 1.118, -0.386)
O6: at (-0.654, 0.464, -2.062)
C7: at (2.021, -0.253, 1.269)
C8: at (-2.164, 1.422, 0.478)
H9: at (-2.171, -0.572, -0.228)
H10: at (0.436, -1.725, 1.268)
H11: at (-0.030, -1.800, -1.085)
C12: at (0.609, -0.979, -0.736)
C13: at (-0.252, 0.277, -0.708)
H14: at (2.768, 0.143, 0.585)
O15: at (1.676, -0.784, -1.647)
H16: at (1.384, 0.572, 1.591)
C17: at (1.221, -1.364, 0.601)
H18: at (1.290, -0.406, -2.443)
H19: at (2.535, -0.632, 2.151)
H20: at (-1.153, -0.257, 1.186)
C21: at (-1.456, 0.122, 0.212)
H22: at (-1.103, 1.307, -2.143)

Bonds of each atom but hydrogen, with their lengths:
F1: C8 1.347
F2: C8 1.336
F4: C8 1.338
O6: C13 1.425, H22 0.959
C7: H14 1.088, H16 1.091, C17 1.523, H19 1.089
C8: F1 1.347, F2 1.336, F4 1.338, C21 1.504
C12: H11 1.097, C13 1.523, O15 1.416, C17 1.520
C13: H5 1.092, O6 1.425, C12 1.523, C21 1.523
O15: C12 1.416, H18 0.962
C17: H3 1.091, C7 1.523, H10 1.092, C12 1.520
C21: C8 1.504, H9 1.089, C13 1.523, H20 1.088

SMILES: CC[C@H](O)[C@@H](O)CC(F)(F)F

Atoms in the order of the SMILES: C7, C17, C12, O15, C13, O6, C21, C8, F2, F1, F4

C1: at (-2.147, 1.651, -0.466)
H2: at (3.060, -3.472, -0.402)
H3: at (0.485, 1.465, 0.263)
H4: at (1.671, 0.421, -1.728)
H5: at (-2.003, 3.249, -1.833)
H6: at (3.020, -1.751, -2.385)
C7: at (-1.873, 0.221, -0.105)
C8: at (1.819, -0.426, -1.074)
H9: at (-1.427, -0.291, -0.961)
H10: at (-1.272, 1.641, -2.381)
N11: at (-1.402, -0.420, 2.127)
C12: at (-1.786, 2.212, -1.619)
O13: at (-0.424, -0.515, 3.135)
C14: at (2.581, -2.508, -0.413)
C15: at (1.322, -0.468, 0.200)
C16: at (-0.931, 0.107, 1.062)
H17: at (-2.797, -0.293, 0.160)
H18: at (-2.662, 2.244, 0.282)
C19: at (2.546, -1.596, -1.428)
H20: at (0.912, 0.831, 1.857)
S21: at (1.736, -1.952, 0.969)
H22: at (-0.915, -0.924, 3.850)
C23: at (0.490, 0.573, 0.889)

Bonds of each atom but hydrogen, with their lengths:
C1: C7 1.500, C12 1.332, H18 1.085
C7: C1 1.500, H9 1.093, C16 1.504, H17 1.090
C8: H4 1.080, C15 1.368, C19 1.422
N11: O13 1.408, C16 1.278
C12: C1 1.332, H5 1.081, H10 1.082
O13: N11 1.408, H22 0.959
C14: H2 1.077, C19 1.365, S21 1.713
C15: C8 1.368, S21 1.722, C23 1.500
C16: C7 1.504, N11 1.278, C23 1.505
C19: H6 1.079, C8 1.422, C14 1.365
S21: C14 1.713, C15 1.722
C23: H3 1.090, C15 1.500, C16 1.505, H20 1.087

Double bonds: C1=C12, N11=C16
Aromatic bonds: C8:C15, C8:C19, C14:C19, C14:S21, C15:S21

SMILES: C=CC/C(Cc1cccs1)=N/O

Atoms in the order of the SMILES: C12, C1, C7, C16, C23, C15, C8, C19, C14, S21, N11, O13